## Electron affinities of radicals (calculated, isolated molecules, 298.15 K, from a machine-learned potential, ±0.5 kcal/mol)

| radical | anion | electron affinity (kcal/mol) |
| --- | --- | --- |
| [C]#CCC(C)(C)[N+](=O)[O-] | [C-]#CCC(C)(C)[N+](=O)[O-] | 78.9 |